**Calculated conformers of CN(C)[C@@]12CCCCC[C@]1(N(C)c1ncsc1N)NCCC2 (isolated molecules, atoms numbered as in the SMILES, hydrogens last, ±0.004 eV)**

conformer	shape	energy above the lowest (eV)
1	C1-N2-C4-C5 37°; C9-C10-N11-C12 38°; C10-N11-C13-N14 55°; S16-C17-N18-H43 -170°; N2 on C4 equatorial; C5 on C4 axial; C9 on C10 equatorial; N11 on C10 axial	0.000
2	C1-N2-C4-C5 37°; C9-C10-N11-C12 38°; C10-N11-C13-N14 58°; S16-C17-N18-H43 53°; N2 on C4 equatorial; C5 on C4 axial; C9 on C10 equatorial; N11 on C10 axial	0.005
3	C1-N2-C4-C5 66°; C9-C10-N11-C12 53°; C10-N11-C13-N14 46°; S16-C17-N18-H43 -170°; N2 on C4 equatorial; C5 on C4 axial; C9 on C10 equatorial; N11 on C10 axial	0.187
4	C1-N2-C4-C5 -86°; C9-C10-N11-C12 -23°; C10-N11-C13-N14 84°; S16-C17-N18-H43 -28°; N2 on C4 equatorial; C5 on C4 axial; C9 on C10 equatorial; N11 on C10 axial; hydrogen bond N18-H···N2 1.95 Å	0.226
5	C1-N2-C4-C5 -45°; C9-C10-N11-C12 -156°; C10-N11-C13-N14 -59°; S16-C17-N18-H43 -172°	0.236